Calculated conformers (gas phase, atoms numbered as in the SMILES, hydrogens last, from a machine-learned potential, ±0.1 kcal/mol)

C=CCCOC(=O)OCN:

{"conformer": "1", "shape": "C1-C2-C3-C4 -114°; C2-C3-C4-O5 -179°; C3-C4-O5-C6 82°; C4-O5-C6-O7 2°; O5-C6-O8-C9 180°", "energy_above_the_lowest_kcal_per_mol": 0.00}
{"conformer": "2", "shape": "C1-C2-C3-C4 -116°; C2-C3-C4-O5 63°; C3-C4-O5-C6 -97°; C4-O5-C6-O7 -6°; O5-C6-O8-C9 179°", "energy_above_the_lowest_kcal_per_mol": 0.01}
{"conformer": "3", "shape": "C1-C2-C3-C4 -120°; C2-C3-C4-O5 -64°; C3-C4-O5-C6 178°; C4-O5-C6-O7 0°; O5-C6-O8-C9 -180°", "energy_above_the_lowest_kcal_per_mol": 0.17}
{"conformer": "4", "shape": "C1-C2-C3-C4 -117°; C2-C3-C4-O5 -177°; C3-C4-O5-C6 180°; C4-O5-C6-O7 -1°; O5-C6-O8-C9 -180°", "energy_above_the_lowest_kcal_per_mol": 0.28}
{"conformer": "5", "shape": "C1-C2-C3-C4 3°; C2-C3-C4-O5 -65°; C3-C4-O5-C6 -80°; C4-O5-C6-O7 -1°; O5-C6-O8-C9 180°", "energy_above_the_lowest_kcal_per_mol": 0.75}

CC(C)(C)C1CN(CCCc2ccncc2)C1:

{"conformer": "1", "shape": "C1-C2-C5-C6 66°; C6-N7-C8-C9 -70°; N7-C8-C9-C10 -58°; C8-C9-C10-C11 -60°; C9-C10-C11-C12 96°", "energy_above_the_lowest_kcal_per_mol": 0.00}
{"conformer": "2", "shape": "C1-C2-C5-C6 66°; C6-N7-C8-C9 175°; N7-C8-C9-C10 62°; C8-C9-C10-C11 -178°; C9-C10-C11-C12 87°", "energy_above_the_lowest_kcal_per_mol": 0.87}
{"conformer": "3", "shape": "C1-C2-C5-C6 49°; C6-N7-C8-C9 -73°; N7-C8-C9-C10 179°; C8-C9-C10-C11 62°; C9-C10-C11-C12 72°", "energy_above_the_lowest_kcal_per_mol": 1.31}
{"conformer": "4", "shape": "C1-C2-C5-C6 -71°; C6-N7-C8-C9 178°; N7-C8-C9-C10 -174°; C8-C9-C10-C11 -60°; C9-C10-C11-C12 -68°", "energy_above_the_lowest_kcal_per_mol": 1.34}
{"conformer": "5", "shape": "C1-C2-C5-C6 49°; C6-N7-C8-C9 -71°; N7-C8-C9-C10 179°; C8-C9-C10-C11 179°; C9-C10-C11-C12 -86°", "energy_above_the_lowest_kcal_per_mol": 1.40}

COC[SiH2]OCC(C)=O:

{"conformer": "1", "shape": "C1-O2-C3-Si4 -178°; O2-C3-Si4-O5 -162°; C3-Si4-O5-C6 -109°; Si4-O5-C6-C7 55°; O5-C6-C7-C8 176°", "energy_above_the_lowest_kcal_per_mol": 0.00}
{"conformer": "2", "shape": "C1-O2-C3-Si4 178°; O2-C3-Si4-O5 59°; C3-Si4-O5-C6 -70°; Si4-O5-C6-C7 -168°; O5-C6-C7-C8 0°", "energy_above_the_lowest_kcal_per_mol": 0.16}
{"conformer": "3", "shape": "C1-O2-C3-Si4 -81°; O2-C3-Si4-O5 -61°; C3-Si4-O5-C6 33°; Si4-O5-C6-C7 56°; O5-C6-C7-C8 -175°", "energy_above_the_lowest_kcal_per_mol": 0.22}
{"conformer": "4", "shape": "C1-O2-C3-Si4 179°; O2-C3-Si4-O5 -68°; C3-Si4-O5-C6 -108°; Si4-O5-C6-C7 55°; O5-C6-C7-C8 168°", "energy_above_the_lowest_kcal_per_mol": 0.39}
{"conformer": "5", "shape": "C1-O2-C3-Si4 -177°; O2-C3-Si4-O5 -57°; C3-Si4-O5-C6 37°; Si4-O5-C6-C7 55°; O5-C6-C7-C8 -174°", "energy_above_the_lowest_kcal_per_mol": 0.50}

O=CCC(=O)NCCO:

{"conformer": "1", "shape": "O1-C2-C3-C4 0°; C2-C3-C4-O5 179°; C3-C4-N6-C7 176°; C4-N6-C7-C8 65°; N6-C7-C8-O9 -86°; hydrogen bond N6-H···O1 1.93 Å; hydrogen bond O9-H···O5 1.86 Å", "energy_above_the_lowest_kcal_per_mol": 0.00}
{"conformer": "2", "shape": "O1-C2-C3-C4 -2°; C2-C3-C4-O5 -176°; C3-C4-N6-C7 -178°; C4-N6-C7-C8 -82°; N6-C7-C8-O9 -62°; hydrogen bond N6-H···O1 1.95 Å", "energy_above_the_lowest_kcal_per_mol": 1.64}
{"conformer": "3", "shape": "O1-C2-C3-C4 -133°; C2-C3-C4-O5 -59°; C3-C4-N6-C7 177°; C4-N6-C7-C8 66°; N6-C7-C8-O9 -86°; hydrogen bond O9-H···O5 1.88 Å", "energy_above_the_lowest_kcal_per_mol": 1.88}
{"conformer": "4", "shape": "O1-C2-C3-C4 132°; C2-C3-C4-O5 58°; C3-C4-N6-C7 174°; C4-N6-C7-C8 66°; N6-C7-C8-O9 -86°; hydrogen bond O9-H···O5 1.88 Å", "energy_above_the_lowest_kcal_per_mol": 1.93}
{"conformer": "5", "shape": "O1-C2-C3-C4 -4°; C2-C3-C4-O5 -175°; C3-C4-N6-C7 179°; C4-N6-C7-C8 81°; N6-C7-C8-O9 -178°; hydrogen bond N6-H···O1 1.95 Å", "energy_above_the_lowest_kcal_per_mol": 2.36}

CCc1cc2cccc(/C=N/c3scc(Br)c3C(=O)OC)c2nn1:

{"conformer": "1", "shape": "C1-C2-C3-C4 108°; C8-C9-C10-N11 15°; C10-N11-C12-S13 145°; C15-C17-C18-O19 -43°; C17-C18-O20-C21 175°", "energy_above_the_lowest_kcal_per_mol": 0.00}
{"conformer": "2", "shape": "C1-C2-C3-C4 -110°; C8-C9-C10-N11 14°; C10-N11-C12-S13 144°; C15-C17-C18-O19 -43°; C17-C18-O20-C21 175°", "energy_above_the_lowest_kcal_per_mol": 0.02}
{"conformer": "3", "shape": "C1-C2-C3-C4 -106°; C8-C9-C10-N11 0°; C10-N11-C12-S13 -21°; C15-C17-C18-O19 -47°; C17-C18-O20-C21 178°", "energy_above_the_lowest_kcal_per_mol": 0.28}
{"conformer": "4", "shape": "C1-C2-C3-C4 -107°; C8-C9-C10-N11 -10°; C10-N11-C12-S13 -146°; C15-C17-C18-O19 -117°; C17-C18-O20-C21 177°", "energy_above_the_lowest_kcal_per_mol": 0.38}
{"conformer": "5", "shape": "C1-C2-C3-C4 -109°; C8-C9-C10-N11 12°; C10-N11-C12-S13 -124°; C15-C17-C18-O19 149°; C17-C18-O20-C21 178°", "energy_above_the_lowest_kcal_per_mol": 1.29}

CCc1cc2cccc(/C=N\c3scc(Br)c3C(=O)OC)c2nn1:

{"conformer": "1", "shape": "C1-C2-C3-C4 108°; C8-C9-C10-N11 43°; C10-N11-C12-S13 -129°; C15-C17-C18-O19 35°; C17-C18-O20-C21 -180°", "energy_above_the_lowest_kcal_per_mol": 0.00}
{"conformer": "2", "shape": "C1-C2-C3-C4 -103°; C8-C9-C10-N11 43°; C10-N11-C12-S13 -114°; C15-C17-C18-O19 -18°; C17-C18-O20-C21 176°", "energy_above_the_lowest_kcal_per_mol": 1.18}
{"conformer": "3", "shape": "C1-C2-C3-C4 -102°; C8-C9-C10-N11 -51°; C10-N11-C12-S13 -76°; C15-C17-C18-O19 142°; C17-C18-O20-C21 178°", "energy_above_the_lowest_kcal_per_mol": 1.32}
{"conformer": "4", "shape": "C1-C2-C3-C4 -108°; C8-C9-C10-N11 -47°; C10-N11-C12-S13 -70°; C15-C17-C18-O19 -30°; C17-C18-O20-C21 176°", "energy_above_the_lowest_kcal_per_mol": 1.93}